Bond lengths and angles of COC(=O)n1ccc(B(O)O)n1 (calculated, gas phase, atoms numbered as in the SMILES, hydrogens last)

bond	length (Å)
C1-O2	1.435
O2-C3	1.321
C3=O4	1.201
C3-N5	1.403
N5:C6	1.370
C6:C7	1.364
C7:C8	1.424
C8-B9	1.561
B9-O10	1.358
B9-O11	1.359
C8:N12	1.330
N12:N5	1.352

angle	value (degrees)
C1-O2-C3	113.5
O2-C3-O4	126.7
O2-C3-N5	111.4
O4-C3-N5	121.9
C3-N5-C6	124.2
C3-N5-N12	123.5
C6-N5-N12	112.3
N5-C6-C7	106.4
C6-C7-C8	105.4
C7-C8-B9	131.5
C7-C8-N12	110.8
B9-C8-N12	117.7
C8-B9-O10	119.0
C8-B9-O11	120.5